Electron affinities of radicals, computed (gas phase, 298.15 K, from a machine-learned potential, ±0.6 kcal/mol):

| radical | anion | electron affinity (kcal/mol) |
| --- | --- | --- |
| [CH2]C(=O)Oc1ccnc(N(C)C)n1 | [CH2-]C(=O)Oc1ccnc(N(C)C)n1 | 56.9 |